Electron affinities of radicals (calculated, isolated molecules, 298.15 K, from a machine-learned potential, ±0.5 kcal/mol)

radical                                   anion                                      electron affinity (kcal/mol)
CS[CH]C(=O)CO                             CS[CH-]C(=O)CO                             50.4
CSCC(=O)[CH]O                             CSCC(=O)[CH-]O                             38.4
CSCC(=O)C[O]                              CSCC(=O)C[O-]                              59.2
[CH2]S(=O)(=O)c1cccc2cc(C(F)(F)F)[nH]c12  [CH2-]S(=O)(=O)c1cccc2cc(C(F)(F)F)[nH]c12  63.1
CS(=O)(=O)c1cccc2c1[N]C(C(F)(F)F)=C2      CS(=O)(=O)c1cccc2cc(C(F)(F)F)[n-]c12       85.2
NC[C](CO)C(=O)NCC=O                       NC[C-](CO)C(=O)NCC=O                       45.6
NCC(CO)C(=O)[N]CC=O                       NCC(CO)C(=O)[N-]CC=O                       76.4
NCC(CO)C(=O)N[CH]C=O                      NCC(CO)C(=O)N[CH-]C=O                      53.4
[CH2]C(=O)Oc1cc(C(C)(C)C)on1              [CH2-]C(=O)Oc1cc(C(C)(C)C)on1              55.1
[CH2]C(=O)Cc1cc(C2CC2)no1                 [CH2-]C(=O)Cc1cc(C2CC2)no1                 52.2
CC(=O)[CH]c1cc(C2CC2)no1                  CC(=O)[CH-]c1cc(C2CC2)no1                  54.9
COC(=O)[C]1CCCC(C)C1C                     COC(=O)[C-]1CCCC(C)C1C                     34.0
[NH]c1c[nH]c2ccccc12                      [NH-]c1c[nH]c2ccccc12                      23.9
NC1=C[N]c2ccccc21                         Nc1c[n-]c2ccccc12                          42.5
CCOc1nc(C#N)c(C)c(N([O])C(N)=O)c1F        CCOc1nc(C#N)c(C)c(N([O-])C(N)=O)c1F        57.0
CCOc1nc(C#N)c(C)c(N(O)C([NH])=O)c1F       CCOc1nc(C#N)c(C)c(N(O)C([NH-])=O)c1F       88.9